# Computed bond dissociation enthalpy by substituent (gas phase, 298.15 K, machine-learned potential, ±0.5 kcal/mol)

substituent,molecule,product,bond dissociation enthalpy (kcal/mol)
methyl,CN1CCC(C(C)(C)C)CC1=O,CN1C[CH]C(C(C)(C)C)CC1=O + [H],99.1
amino,CC(C)(C)C1CCN(N)C(=O)C1,CC(C)(C)C1[CH]CN(N)C(=O)C1 + [H],99.5
bromo,CC(C)(C)C1CCN(Br)C(=O)C1,CC(C)(C)C1[CH]CN(Br)C(=O)C1 + [H],99.7
ethyl,CCN1CCC(C(C)(C)C)CC1=O,CCN1C[CH]C(C(C)(C)C)CC1=O + [H],99.2
carbamoyl,CC(C)(C)C1CCN(C(N)=O)C(=O)C1,CC(C)(C)C1[CH]CN(C(N)=O)C(=O)C1 + [H],97.9
mercapto,CC(C)(C)C1CCN(S)C(=O)C1,CC(C)(C)C1[CH]CN(S)C(=O)C1 + [H],99.5
phenyl,CC(C)(C)C1CCN(c2ccccc2)C(=O)C1,CC(C)(C)C1[CH]CN(c2ccccc2)C(=O)C1 + [H],98.6
chloro,CC(C)(C)C1CCN(Cl)C(=O)C1,CC(C)(C)C1[CH]CN(Cl)C(=O)C1 + [H],99.7
acetoxy,CC(=O)ON1CCC(C(C)(C)C)CC1=O,CC(=O)ON1C[CH]C(C(C)(C)C)CC1=O + [H],99.9
dimethylamino,CN(C)N1CCC(C(C)(C)C)CC1=O,CN(C)N1C[CH]C(C(C)(C)C)CC1=O + [H],99.1
benzyl,CC(C)(C)C1CCN(Cc2ccccc2)C(=O)C1,CC(C)(C)C1[CH]CN(Cc2ccccc2)C(=O)C1 + [H],99.2
formyl,CC(C)(C)C1CCN(C=O)C(=O)C1,CC(C)(C)C1[CH]CN(C=O)C(=O)C1 + [H],98.6
methylthio,CSN1CCC(C(C)(C)C)CC1=O,CSN1C[CH]C(C(C)(C)C)CC1=O + [H],99.2
aminomethyl,CC(C)(C)C1CCN(CN)C(=O)C1,CC(C)(C)C1[CH]CN(CN)C(=O)C1 + [H],99.1
nitro,CC(C)(C)C1CCN([N+](=O)[O-])C(=O)C1,CC(C)(C)C1[CH]CN([N+](=O)[O-])C(=O)C1 + [H],100.3
vinyl,C=CN1CCC(C(C)(C)C)CC1=O,C=CN1C[CH]C(C(C)(C)C)CC1=O + [H],99.0
hydroxy,CC(C)(C)C1CCN(O)C(=O)C1,CC(C)(C)C1[CH]CN(O)C(=O)C1 + [H],99.8
trifluoromethyl,CC(C)(C)C1CCN(C(F)(F)F)C(=O)C1,CC(C)(C)C1[CH]CN(C(F)(F)F)C(=O)C1 + [H],99.3
methoxycarbonyl,COC(=O)N1CCC(C(C)(C)C)CC1=O,COC(=O)N1C[CH]C(C(C)(C)C)CC1=O + [H],98.2
ethynyl,C#CN1CCC(C(C)(C)C)CC1=O,C#CN1C[CH]C(C(C)(C)C)CC1=O + [H],99.0
hydroxymethyl,CC(C)(C)C1CCN(CO)C(=O)C1,CC(C)(C)C1[CH]CN(CO)C(=O)C1 + [H],99.2
methoxy,CON1CCC(C(C)(C)C)CC1=O,CON1C[CH]C(C(C)(C)C)CC1=O + [H],99.6
cyclopropyl,CC(C)(C)C1CCN(C2CC2)C(=O)C1,CC(C)(C)C1[CH]CN(C2CC2)C(=O)C1 + [H],99.1
cyano,CC(C)(C)C1CCN(C#N)C(=O)C1,CC(C)(C)C1[CH]CN(C#N)C(=O)C1 + [H],99.2
tert-butyl,CC(C)(C)C1CCN(C(C)(C)C)C(=O)C1,CC(C)(C)C1[CH]CN(C(C)(C)C)C(=O)C1 + [H],98.3
isopropyl,CC(C)N1CCC(C(C)(C)C)CC1=O,CC(C)N1C[CH]C(C(C)(C)C)CC1=O + [H],99.4
acetamido,CC(=O)NN1CCC(C(C)(C)C)CC1=O,CC(=O)NN1C[CH]C(C(C)(C)C)CC1=O + [H],99.5
fluoro,CC(C)(C)C1CCN(F)C(=O)C1,CC(C)(C)C1[CH]CN(F)C(=O)C1 + [H],100.3
methylsulfonyl,CC(C)(C)C1CCN(S(C)(=O)=O)C(=O)C1,CC(C)(C)C1[CH]CN(S(C)(=O)=O)C(=O)C1 + [H],98.6
acetyl,CC(=O)N1CCC(C(C)(C)C)CC1=O,CC(=O)N1C[CH]C(C(C)(C)C)CC1=O + [H],98.0
carboxy,CC(C)(C)C1CCN(C(=O)O)C(=O)C1,CC(C)(C)C1[CH]CN(C(=O)O)C(=O)C1 + [H],98.5
H,CC(C)(C)C1CCNC(=O)C1,CC(C)(C)C1[CH]CNC(=O)C1 + [H],99.4